Conformers (computed, gas phase, atoms numbered as in the SMILES, hydrogens last, machine-learned potential, ±0.1 kcal/mol)

**C(=C\[C@@H]1CO1)/Cc1ccco1**

| conformer | shape | energy above the lowest (kcal/mol) |
| --- | --- | --- |
| 1 | C1-C2-C3-C4 -152°; C2-C1-C6-C7 -117°; C1-C6-C7-C8 16° | 0.00 |
| 2 | C1-C2-C3-C4 72°; C2-C1-C6-C7 4°; C1-C6-C7-C8 -102° | 0.52 |
| 3 | C1-C2-C3-C4 69°; C2-C1-C6-C7 -118°; C1-C6-C7-C8 15° | 0.59 |
| 4 | C1-C2-C3-C4 70°; C2-C1-C6-C7 117°; C1-C6-C7-C8 -9° | 0.63 |
| 5 | C1-C2-C3-C4 68°; C2-C1-C6-C7 115°; C1-C6-C7-C8 110° | 0.69 |

**C(=C/Cc1ccccc1)/COc1ccccc1**

| conformer | shape | energy above the lowest (kcal/mol) |
| --- | --- | --- |
| 1 | C1-C2-C3-C4 130°; C2-C3-C4-C5 144°; C2-C1-C10-O11 -135°; C1-C10-O11-C12 72°; C10-O11-C12-C13 11° | 0.00 |
| 2 | C1-C2-C3-C4 105°; C2-C3-C4-C5 -57°; C2-C1-C10-O11 -108°; C1-C10-O11-C12 -179°; C10-O11-C12-C13 0° | 0.39 |
| 3 | C1-C2-C3-C4 -107°; C2-C3-C4-C5 -126°; C2-C1-C10-O11 111°; C1-C10-O11-C12 176°; C10-O11-C12-C13 -177° | 0.44 |
| 4 | C1-C2-C3-C4 115°; C2-C3-C4-C5 94°; C2-C1-C10-O11 120°; C1-C10-O11-C12 177°; C10-O11-C12-C13 0° | 1.15 |

**C(=C\Cc1ccccc1)/COc1ccccc1**

| conformer | shape | energy above the lowest (kcal/mol) |
| --- | --- | --- |
| 1 | C1-C2-C3-C4 117°; C2-C3-C4-C5 122°; C2-C1-C10-O11 130°; C1-C10-O11-C12 -69°; C10-O11-C12-C13 -10° | 0.00 |
| 2 | C1-C2-C3-C4 121°; C2-C3-C4-C5 129°; C2-C1-C10-O11 6°; C1-C10-O11-C12 77°; C10-O11-C12-C13 -1° | 0.74 |
| 3 | C1-C2-C3-C4 0°; C2-C3-C4-C5 -89°; C2-C1-C10-O11 0°; C1-C10-O11-C12 -180°; C10-O11-C12-C13 180° | 0.75 |
| 4 | C1-C2-C3-C4 122°; C2-C3-C4-C5 -62°; C2-C1-C10-O11 124°; C1-C10-O11-C12 178°; C10-O11-C12-C13 -177° | 0.83 |
| 5 | C1-C2-C3-C4 125°; C2-C3-C4-C5 -54°; C2-C1-C10-O11 128°; C1-C10-O11-C12 177°; C10-O11-C12-C13 -177° | 0.87 |

**C(=C/Oc1ccccc1)/CC1CCC1**

| conformer | shape | energy above the lowest (kcal/mol) |
| --- | --- | --- |
| 1 | C1-C2-O3-C4 149°; C2-O3-C4-C5 -25°; C2-C1-C10-C11 105°; C1-C10-C11-C12 -172° | 0.00 |
| 2 | C1-C2-O3-C4 -143°; C2-O3-C4-C5 -158°; C2-C1-C10-C11 106°; C1-C10-C11-C12 -73° | 0.24 |
| 3 | C1-C2-O3-C4 147°; C2-O3-C4-C5 -27°; C2-C1-C10-C11 112°; C1-C10-C11-C12 171° | 0.34 |
| 4 | C1-C2-O3-C4 150°; C2-O3-C4-C5 -28°; C2-C1-C10-C11 104°; C1-C10-C11-C12 -169° | 0.37 |
| 5 | C1-C2-O3-C4 -148°; C2-O3-C4-C5 -157°; C2-C1-C10-C11 -112°; C1-C10-C11-C12 -172° | 1.16 |